## Conformers (calculated, gas phase, atoms numbered as in the SMILES, hydrogens last, machine-learned potential, ±0.1 kcal/mol)

### O=C(Oc1ccon1)[C@@]12CCCC[C@H]1CCC2

conformer	shape	ΔE (kcal/mol)
1	O1-C2-O3-C4 0°; C2-O3-C4-C5 31°; O1-C2-C9-C10 -133°; C2 on C9 axial; C17 on C9 equatorial; C15 on C14 equatorial	0.00
2	O1-C2-O3-C4 0°; C2-O3-C4-C5 -34°; O1-C2-C9-C10 -131°; C2 on C9 axial; C17 on C9 equatorial; C15 on C14 equatorial	0.00
3	O1-C2-O3-C4 0°; C2-O3-C4-C5 -40°; O1-C2-C9-C10 25°; C2 on C9 axial; C17 on C9 equatorial; C15 on C14 equatorial	1.16
4	O1-C2-O3-C4 1°; C2-O3-C4-C5 13°; O1-C2-C9-C10 21°; C2 on C9 axial; C17 on C9 equatorial; C15 on C14 equatorial	1.26

### CC#CC/C(=N/O)OC(C)=O

conformer	shape	ΔE (kcal/mol)
1	C3-C4-C5-N6 -133°; C5-N6-O7-H17 -180°; C4-C5-O8-C9 55°; C5-O8-C9-C10 -170°	0.00
2	C3-C4-C5-N6 -133°; C5-N6-O7-H17 180°; C4-C5-O8-C9 54°; C5-O8-C9-C10 -170°	0.03
3	C3-C4-C5-N6 133°; C5-N6-O7-H17 180°; C4-C5-O8-C9 -56°; C5-O8-C9-C10 171°	0.03
4	C3-C4-C5-N6 -124°; C5-N6-O7-H17 179°; C4-C5-O8-C9 83°; C5-O8-C9-C10 178°	0.08
5	C3-C4-C5-N6 125°; C5-N6-O7-H17 176°; C4-C5-O8-C9 112°; C5-O8-C9-C10 173°	0.11

### C[P@@](CS[C@@H]1CC[C@@H]2CCSC[C@@H]2C1)C1NCCN1

conformer	shape	ΔE (kcal/mol)
1	C1-P2-C3-S4 44°; P2-C3-S4-C5 141°; C3-S4-C5-C6 -72°; C1-P2-C15-N16 -171°; S4 on C5 axial; C9 on C8 equatorial; C12 on C13 axial; C7 on C8 axial; C14 on C13 equatorial	0.00
2	C1-P2-C3-S4 -160°; P2-C3-S4-C5 -168°; C3-S4-C5-C6 -159°; C1-P2-C15-N16 -153°; S4 on C5 axial; C9 on C8 equatorial; C12 on C13 axial; C7 on C8 axial; C14 on C13 equatorial	1.99
3	C1-P2-C3-S4 -170°; P2-C3-S4-C5 76°; C3-S4-C5-C6 -161°; C1-P2-C15-N16 -153°; S4 on C5 axial; C9 on C8 equatorial; C12 on C13 axial; C7 on C8 axial; C14 on C13 equatorial	2.33
4	C1-P2-C3-S4 -78°; P2-C3-S4-C5 168°; C3-S4-C5-C6 -178°; C1-P2-C15-N16 -44°; S4 on C5 axial; C9 on C8 equatorial; C12 on C13 axial; C7 on C8 axial; C14 on C13 equatorial	4.08
5	C1-P2-C3-S4 -66°; P2-C3-S4-C5 -175°; C3-S4-C5-C6 -71°; C1-P2-C15-N16 83°; S4 on C5 axial; C9 on C8 equatorial; C12 on C13 axial; C7 on C8 axial; C14 on C13 equatorial	4.38

### CC(=O)n1ccc(O)c1

conformer	shape	ΔE (kcal/mol)
1	C1-C2-N4-C5 0°; C6-C7-O8-H15 180°	0.00
2	C1-C2-N4-C5 -180°; C6-C7-O8-H15 180°	0.50
3	C1-C2-N4-C5 1°; C6-C7-O8-H15 -2°	0.76